Heats of reaction, calculated (gas phase, 298.15 K, ±0.7 kcal/mol)

reaction: type; reaction enthalpy (kcal/mol)
CC(C)COC(=O)OCc1ccc(Cl)cc1 + ClCl = CC(C)COC(=O)OC(Cl)c1ccc(Cl)cc1 + Cl: chlorination of a saturated carbon; -28.9
CC(C)COC(=O)OCc1ccc(Cl)cc1 + O[N+](=O)[O-] = CC(C)COC(=O)OCc1ccc(Cl)c([N+](=O)[O-])c1 + O: nitration of the aromatic ring with nitric acid; -23.0
CC(C)COC(=O)OCc1ccncc1 + O = CC(C)CO + O=C(O)OCc1ccncc1: hydrolysis of the C(=O)-O bond; 5.2
CC(C)COC(=O)OCc1ccncc1 + O[N+](=O)[O-] = CC(C)COC(=O)OCc1ccnc([N+](=O)[O-])c1 + O: nitration of the aromatic ring with nitric acid; -29.3
CCCOC(=O)OC + ClCl = COC(=O)OCC(C)Cl + Cl: chlorination of a saturated carbon; -30.4
CCCOC(=O)OC + O = CCCOC(=O)O + CO: hydrolysis of the C(=O)-O bond; 4.5
CCCOC(=O)OCBr + O = CCCO + O=C(O)OCBr: hydrolysis of the C(=O)-O bond; 5.4
CCCOC(=O)OCBr + Cl = CCCOC(=O)OCCl + Br: exchange of bromine for chlorine; 1.4
CCCOC(=O)OCNC(C)=O + C = CC + CCCOC(=O)OCNC=O: exchange of groups with methane; 9.0
CCCOC(=O)OCNC(C)=O + ClCl = CCCOC(=O)OCNC(=O)CCl + Cl: chlorination of a saturated carbon; -24.0
CCCOC(=O)OCO + C = CCC + COC(=O)OCO: exchange of groups with methane; 5.8
CCCOC(=O)OCO = CCCOC(=O)OC=O + [H][H]: loss of hydrogen from the alcohol; 14.5